Weakest bonds of unstable molecules (computed, gas phase, 298.15 K, ±2 kJ/mol)

molecule	weakest bond	bond dissociation enthalpy (kJ/mol)
NCCOO	O-O	190
CC#CNC(=O)N[N+](=O)[O-]	N-N	202
COOC(=O)Cc1ccco1	O-O	152
O=C(O)CN[N+](=O)[O-]	N-N	207
COOCNC(C)=O	O-O	163
C#CC1CCN([N+](=O)[O-])CC1	N-N	202